Computed positions (Å) and forces (eV/Å, ±0.009), distorted molecules. Atoms in the order of the SMILES, hydrogens last

N#C[C@@](O)(CCCO)[C@@H]1CO1:

Energy above the relaxed shape: 5.12 eV

Positions:
N1 -1.81 1.87 1.04
C2 -1.25 0.90 0.56
C3 -0.63 -0.15 -0.36
O4 -0.37 0.40 -1.62
C5 0.35 -0.84 0.57
C6 1.45 0.11 1.00
C7 2.52 0.86 0.04
O8 1.75 1.82 -0.94
C9 -1.76 -1.28 -0.46
C10 -2.95 -0.95 -0.32
O11 -2.35 -1.80 0.72
H12 0.45 0.97 -1.47
H13 0.96 -1.37 -0.10
H14 0.04 -1.26 1.35
H15 1.11 1.04 1.48
H16 2.17 -0.21 1.79
H17 2.83 -0.04 -0.60
H18 3.31 1.29 0.43
H19 2.43 2.22 -1.36
H20 -1.40 -2.02 -1.10
H21 -3.82 -1.61 -1.01
H22 -3.53 -0.03 0.15

Forces:
N1 2.37 -4.03 -1.63
C2 -2.31 4.29 0.66
C3 -3.18 -0.64 2.93
O4 1.51 -0.52 1.56
C5 5.99 5.77 -7.66
C6 2.97 4.27 1.76
C7 -6.98 -5.52 -5.14
O8 -0.96 -3.23 4.10
C9 12.02 0.00 -1.09
C10 -16.88 0.68 0.67
O11 0.19 0.95 -0.53
H12 -0.97 -0.45 -0.61
H13 0.24 -2.41 -0.77
H14 -3.27 -3.73 5.80
H15 -1.02 -0.29 0.42
H16 -0.81 -0.74 -0.49
H17 0.22 1.62 0.37
H18 3.55 2.54 2.48
H19 2.71 2.01 -2.21
H20 0.21 -0.99 -1.30
H21 2.35 1.91 1.99
H22 2.04 -1.48 -1.30

C=C(CO/C=C\S)C(F)F:

Energy above the relaxed shape: 5.83 eV

Positions:
C1 -0.29 -1.19 -1.15
C2 -0.50 -1.21 0.21
C3 0.28 -0.22 1.20
O4 1.23 0.87 0.54
C5 0.23 1.75 -0.04
C6 0.87 2.48 -1.08
S7 2.38 2.32 -1.75
C8 -1.32 -2.10 0.76
F9 -0.79 -2.76 1.82
F10 -2.40 -1.55 1.23
H11 0.48 -0.37 -1.56
H12 -0.65 -1.63 -1.77
H13 0.60 -0.69 1.85
H14 -0.57 0.30 1.84
H15 -0.76 1.94 0.42
H16 0.24 3.40 -1.50
H17 2.84 1.29 -0.93
H18 -1.74 -2.78 0.03

Forces:
C1 9.37 11.73 13.07
C2 6.96 6.17 -4.58
C3 -7.48 8.59 -10.69
O4 -5.35 -2.31 1.60
C5 4.55 1.51 -2.41
C6 -6.36 1.33 2.51
S7 2.45 -1.29 -0.06
C8 -3.59 -5.83 1.05
F9 0.72 -0.54 0.31
F10 -3.26 2.21 1.89
H11 -1.78 -1.85 1.12
H12 -7.66 -9.51 -11.84
H13 7.28 -7.86 10.23
H14 1.35 -0.14 -1.63
H15 1.03 -0.26 -0.37
H16 1.45 -2.12 0.69
H17 -0.44 0.98 -0.75
H18 0.73 -0.79 -0.12

C[S@@](=O)C[C@@H](CC=O)C(C)(C)C:

Energy above the relaxed shape: 1.73 eV

Positions:
C1 3.63 -0.96 0.90
S2 2.69 -0.26 -0.45
O3 2.53 -1.46 -1.45
C4 1.06 -0.20 0.45
C5 -0.08 0.33 -0.44
C6 -0.28 -0.60 -1.65
C7 0.46 -0.14 -2.83
O8 0.93 0.98 -2.93
C9 -1.50 0.43 0.48
C10 -2.34 1.32 -0.34
C11 -1.07 1.38 1.67
C12 -1.97 -0.84 0.91
H13 4.54 -1.15 0.53
H14 3.18 -1.89 1.25
H15 3.67 -0.24 1.69
H16 0.87 -1.20 0.81
H17 1.30 0.40 1.31
H18 0.18 1.34 -0.66
H19 -1.33 -0.51 -1.97
H20 -0.15 -1.58 -1.41
H21 0.65 -0.90 -3.58
H22 -2.70 0.83 -1.25
H23 -3.25 1.48 0.26
H24 -2.02 2.22 -0.62
H25 -0.56 0.71 2.51
H26 -2.03 1.62 2.20
H27 -0.53 2.29 1.53
H28 -2.27 -1.40 0.02
H29 -2.84 -0.69 1.53
H30 -1.31 -1.42 1.51

Forces:
C1 -2.73 0.28 0.66
S2 -1.33 -2.82 -1.37
O3 0.39 2.21 1.58
C4 0.52 -0.08 -1.15
C5 -0.94 -2.17 2.50
C6 -1.60 3.70 0.13
C7 1.58 0.32 -0.02
O8 -0.49 -0.48 -0.25
C9 6.25 4.53 -0.88
C10 -4.14 -3.37 0.46
C11 -1.56 -3.41 3.12
C12 -1.91 -1.19 -0.32
H13 3.00 -0.55 -1.13
H14 -0.21 0.03 -0.12
H15 0.11 0.49 0.60
H16 0.08 -0.43 -0.13
H17 -0.19 0.72 0.48
H18 -0.08 0.94 -0.85
H19 0.05 -0.09 0.04
H20 0.75 -2.67 0.46
H21 -0.09 -0.05 -0.55
H22 -0.12 -0.18 -0.17
H23 -0.08 0.12 -0.37
H24 1.92 3.09 -0.59
H25 -0.51 1.43 -1.67
H26 0.71 0.16 -0.47
H27 0.51 0.41 -0.69
H28 -0.16 -0.45 0.15
H29 -0.67 -0.09 0.20
H30 0.95 -0.41 0.32

CSCCCCC=[N+]=[N-]:

Energy above the relaxed shape: 2.00 eV

Positions:
C1 -1.44 2.44 -0.42
S2 -1.06 1.56 -1.88
C3 -1.55 -0.11 -1.28
C4 -0.63 -0.73 -0.33
C5 0.82 -0.87 -0.71
C6 1.74 -1.41 0.31
C7 2.04 -0.35 1.35
N8 1.34 -0.33 2.49
N9 0.78 -0.42 3.60
H10 -1.27 3.50 -0.77
H11 -0.67 2.17 0.36
H12 -2.41 2.36 -0.13
H13 -2.64 -0.08 -0.94
H14 -1.58 -0.84 -2.22
H15 -0.68 -0.04 0.62
H16 -1.09 -1.53 0.18
H17 1.15 -0.02 -1.21
H18 0.70 -1.78 -1.52
H19 2.67 -1.67 -0.06
H20 1.26 -2.30 0.90
H21 2.63 0.51 1.27

Forces:
C1 3.83 2.11 -0.30
S2 -0.43 -1.58 -0.82
C3 -1.72 -1.14 -3.62
C4 0.74 3.14 4.59
C5 -2.49 -4.95 -2.74
C6 -2.04 0.11 3.36
C7 -2.22 -0.80 2.88
N8 -1.80 -0.92 4.60
N9 3.07 0.64 -6.54
H10 -0.12 -1.02 0.85
H11 -1.11 0.51 -0.38
H12 -2.54 -0.46 0.97
H13 1.41 0.09 -0.10
H14 0.01 1.69 1.35
H15 0.41 -0.53 -1.32
H16 -0.20 -1.87 -0.18
H17 0.77 1.49 -0.83
H18 0.83 2.14 1.15
H19 1.78 -0.97 -1.11
H20 0.97 1.38 -1.25
H21 0.86 0.93 -0.56

O=C(CCO)Cc1ccncc1:

Energy above the relaxed shape: 8.48 eV

Positions:
O1 -1.64 0.27 -1.83
C2 -1.23 -0.48 -0.85
C3 -0.02 -1.62 -1.13
C4 0.48 -1.44 -2.51
O5 -0.50 -1.85 -3.52
C6 -1.35 -0.50 0.47
C7 -0.35 0.59 1.28
C8 -0.26 1.81 0.85
C9 1.01 2.64 1.39
N10 1.55 2.15 2.29
C11 1.38 0.91 2.76
C12 0.54 0.24 2.11
H13 -0.35 -2.47 -0.95
H14 0.99 -1.30 -0.51
H15 0.83 -0.47 -2.67
H16 1.24 -1.98 -2.89
H17 -1.38 -1.19 -3.71
H18 -2.45 0.16 0.55
H19 -1.30 -1.40 0.90
H20 -0.95 2.43 0.31
H21 1.10 3.78 1.15
H22 2.07 0.53 3.36
H23 0.39 -0.81 2.62

Forces:
O1 1.02 -2.82 4.78
C2 4.20 0.00 -10.84
C3 4.16 10.05 -1.35
C4 -3.42 0.35 -1.59
O5 -3.60 2.40 -0.93
C6 -4.72 8.66 6.80
C7 -6.49 -1.08 -7.48
C8 2.60 6.08 -0.59
C9 -9.39 4.09 -8.08
N10 8.15 -1.52 8.75
C11 2.27 4.86 -0.74
C12 -0.41 -11.92 5.60
H13 -2.78 -7.85 1.96
H14 -2.82 -0.86 -0.65
H15 -0.08 1.94 -0.12
H16 2.71 -2.40 0.03
H17 4.15 -2.35 1.55
H18 2.26 -2.25 0.77
H19 -0.13 -3.10 1.69
H20 -0.49 -0.35 -0.91
H21 0.01 -2.15 -0.07
H22 2.34 -1.29 2.93
H23 0.46 1.49 -1.51

C#CCCO/C=C/CC=C:

Energy above the relaxed shape: 1.34 eV

Positions:
C1 -0.53 4.57 -1.18
C2 -0.87 3.83 -0.38
C3 -1.26 2.83 0.63
C4 -0.45 1.47 0.38
O5 -0.85 0.57 1.33
C6 -0.23 -0.62 1.25
C7 0.69 -1.07 0.36
C8 1.29 -2.40 0.59
C9 0.96 -3.31 -0.66
C10 0.11 -3.01 -1.71
H11 -0.32 5.40 -1.91
H12 -1.08 3.10 1.55
H13 -2.30 2.55 0.53
H14 -0.73 1.05 -0.66
H15 0.56 1.72 0.48
H16 -0.64 -1.21 2.11
H17 1.08 -0.37 -0.35
H18 0.86 -2.94 1.48
H19 2.40 -2.38 0.66
H20 1.46 -4.24 -0.78
H21 -0.01 -3.67 -2.50
H22 -0.37 -2.04 -1.73

Forces:
C1 2.63 7.30 -7.19
C2 -2.56 -5.83 6.34
C3 -0.15 -3.17 -5.33
C4 -2.90 1.55 -2.22
O5 -0.13 -0.22 0.44
C6 -0.39 -1.05 0.95
C7 -0.54 1.15 2.00
C8 -0.52 -2.06 -1.72
C9 -1.30 1.28 -1.29
C10 1.82 1.11 3.36
H11 -0.25 -1.70 1.29
H12 0.94 1.70 4.74
H13 -0.20 0.28 -0.01
H14 0.78 0.84 1.42
H15 1.92 0.05 -0.17
H16 0.70 -0.01 -0.97
H17 0.11 -0.30 -0.34
H18 0.57 0.82 -0.74
H19 -0.65 0.11 0.18
H20 0.55 -0.80 0.44
H21 -0.18 -0.99 -1.10
H22 -0.27 -0.07 -0.10